**Enthalpies of homolysis, computed (isolated molecules, 298.15 K, from a machine-learned potential, ±0.5 kcal/mol)**

C=CC(C)CCC(C)C:

{"bond": "C-C", "radicals_formed": "[CH]=C + C[CH]CCC(C)C", "enthalpy_of_homolysis_kcal_per_mol": 99.1}
{"bond": "C-C", "radicals_formed": "C=C[CH]CCC(C)C + [CH3]", "enthalpy_of_homolysis_kcal_per_mol": 74.6}
{"bond": "C-C", "radicals_formed": "C=C[CH]C + [CH2]CC(C)C", "enthalpy_of_homolysis_kcal_per_mol": 73.4}
{"bond": "C-C", "radicals_formed": "[CH2]C(C)C=C + [CH2]C(C)C", "enthalpy_of_homolysis_kcal_per_mol": 89.3}
{"bond": "C-C", "radicals_formed": "[CH2]CC(C)C=C + C[CH]C", "enthalpy_of_homolysis_kcal_per_mol": 87.0}
{"bond": "C-C", "radicals_formed": "C=CC(C)CC[CH]C + [CH3]", "enthalpy_of_homolysis_kcal_per_mol": 87.8}
{"bond": "C-H", "radicals_formed": "[CH]=CC(C)CCC(C)C + [H]", "enthalpy_of_homolysis_kcal_per_mol": 111.0}
{"bond": "C-H", "radicals_formed": "C=[C]C(C)CCC(C)C + [H]", "enthalpy_of_homolysis_kcal_per_mol": 107.8}
{"bond": "C-H", "radicals_formed": "C=C[C](C)CCC(C)C + [H]", "enthalpy_of_homolysis_kcal_per_mol": 83.2}
{"bond": "C-H", "radicals_formed": "[CH2]C(C=C)CCC(C)C + [H]", "enthalpy_of_homolysis_kcal_per_mol": 102.0}
{"bond": "C-H", "radicals_formed": "C=CC(C)[CH]CC(C)C + [H]", "enthalpy_of_homolysis_kcal_per_mol": 98.7}
{"bond": "C-H", "radicals_formed": "C=CC(C)C[CH]C(C)C + [H]", "enthalpy_of_homolysis_kcal_per_mol": 98.9}
{"bond": "C-H", "radicals_formed": "C=CC(C)CC[C](C)C + [H]", "enthalpy_of_homolysis_kcal_per_mol": 96.5}
{"bond": "C-H", "radicals_formed": "[CH2]C(C)CCC(C)C=C + [H]", "enthalpy_of_homolysis_kcal_per_mol": 101.8}

C=CC(C)CCC(N)=O:

{"bond": "C-C", "radicals_formed": "[CH]=C + C[CH]CCC(N)=O", "enthalpy_of_homolysis_kcal_per_mol": 100.3}
{"bond": "C-C", "radicals_formed": "C=C[CH]CCC(N)=O + [CH3]", "enthalpy_of_homolysis_kcal_per_mol": 75.6}
{"bond": "C-C", "radicals_formed": "C=C[CH]C + [CH2]CC(N)=O", "enthalpy_of_homolysis_kcal_per_mol": 74.8}
{"bond": "C-C", "radicals_formed": "[CH2]C(C)C=C + [CH2]C(N)=O", "enthalpy_of_homolysis_kcal_per_mol": 87.7}
{"bond": "C-C", "radicals_formed": "[CH2]CC(C)C=C + N[C]=O", "enthalpy_of_homolysis_kcal_per_mol": 88.1}
{"bond": "C-N", "radicals_formed": "C=CC(C)CC[C]=O + [NH2]", "enthalpy_of_homolysis_kcal_per_mol": 98.8}
{"bond": "C-H", "radicals_formed": "[CH]=CC(C)CCC(N)=O + [H]", "enthalpy_of_homolysis_kcal_per_mol": 111.3}
{"bond": "C-H", "radicals_formed": "C=[C]C(C)CCC(N)=O + [H]", "enthalpy_of_homolysis_kcal_per_mol": 107.8}
{"bond": "C-H", "radicals_formed": "C=C[C](C)CCC(N)=O + [H]", "enthalpy_of_homolysis_kcal_per_mol": 84.4}
{"bond": "C-H", "radicals_formed": "[CH2]C(C=C)CCC(N)=O + [H]", "enthalpy_of_homolysis_kcal_per_mol": 102.0}
{"bond": "C-H", "radicals_formed": "C=CC(C)[CH]CC(N)=O + [H]", "enthalpy_of_homolysis_kcal_per_mol": 99.9}
{"bond": "C-H", "radicals_formed": "C=CC(C)C[CH]C(N)=O + [H]", "enthalpy_of_homolysis_kcal_per_mol": 94.8}
{"bond": "N-H", "radicals_formed": "C=CC(C)CCC([NH])=O + [H]", "enthalpy_of_homolysis_kcal_per_mol": 112.1}

C=CC(C)CCCN:

{"bond": "C-C", "radicals_formed": "[CH]=C + C[CH]CCCN", "enthalpy_of_homolysis_kcal_per_mol": 99.1}
{"bond": "C-C", "radicals_formed": "C=C[CH]CCCN + [CH3]", "enthalpy_of_homolysis_kcal_per_mol": 74.6}
{"bond": "C-C", "radicals_formed": "C=C[CH]C + [CH2]CCN", "enthalpy_of_homolysis_kcal_per_mol": 73.3}
{"bond": "C-C", "radicals_formed": "[CH2]C(C)C=C + [CH2]CN", "enthalpy_of_homolysis_kcal_per_mol": 89.6}
{"bond": "C-C", "radicals_formed": "[CH2]CC(C)C=C + [CH2]N", "enthalpy_of_homolysis_kcal_per_mol": 81.6}
{"bond": "C-N", "radicals_formed": "[CH2]CCC(C)C=C + [NH2]", "enthalpy_of_homolysis_kcal_per_mol": 85.1}
{"bond": "C-H", "radicals_formed": "[CH]=CC(C)CCCN + [H]", "enthalpy_of_homolysis_kcal_per_mol": 111.2}
{"bond": "C-H", "radicals_formed": "C=[C]C(C)CCCN + [H]", "enthalpy_of_homolysis_kcal_per_mol": 107.8}
{"bond": "C-H", "radicals_formed": "C=C[C](C)CCCN + [H]", "enthalpy_of_homolysis_kcal_per_mol": 83.1}
{"bond": "C-H", "radicals_formed": "[CH2]C(C=C)CCCN + [H]", "enthalpy_of_homolysis_kcal_per_mol": 102.2}
{"bond": "C-H", "radicals_formed": "C=CC(C)[CH]CCN + [H]", "enthalpy_of_homolysis_kcal_per_mol": 99.0}
{"bond": "C-H", "radicals_formed": "C=CC(C)C[CH]CN + [H]", "enthalpy_of_homolysis_kcal_per_mol": 99.1}
{"bond": "C-H", "radicals_formed": "C=CC(C)CC[CH]N + [H]", "enthalpy_of_homolysis_kcal_per_mol": 92.7}
{"bond": "N-H", "radicals_formed": "C=CC(C)CCC[NH] + [H]", "enthalpy_of_homolysis_kcal_per_mol": 99.1}